# Enthalpies of isomers (computed, isolated molecules, 298.15 K)

## C9H17NO2 (±0.9 kJ/mol)

isomer: relative enthalpy (kJ/mol)
CC(=O)[C@]1(N(C)C)CC[C@@H](O)C1: 0.0
CC(=O)[C@]1(N(C)C)CC[C@H](O)C1: 3.8

## C9H12N2O (±0.9 kJ/mol)

C=C[C@H](C#CC)N/C=C\C(N)=O: 0.0
C=C[C@H](C#CC)N/C=C/C(N)=O: 13.3

## C9H15BrF3NO (±1 kJ/mol)

CC(C)[C@]1(OC(F)(F)F)C[C@H](Br)CCN1: 0.0
CC(C)[C@]1(OC(F)(F)F)C[C@@H](Br)CCN1: 34.5

## C8H12N3OP (±1 kJ/mol)

Cc1nnncc1[P@](C)[C@H](C)C=O: 0.0
Cc1nnncc1[P@](C)[C@@H](C)C=O: 2.8

## C7H13NO2 (±1.9 kJ/mol)

CC(C)C(=O)/C=C\[C@H](N)O: 67.5
N[C@](O)(CC=O)C1CCC1: 104.1
CC(C)(C)[C@H]1CN1C(=O)O: 37.6
CO[C@H]1CCC[C@@H]1C(N)=O: 0.0
O=C(CC1CC1)NCCO: 75.2

## C8H17N (±0.8 kJ/mol)

C[C@H]1CCC[C@H](CN)C1: 7.8
C[C@H]1CCC[C@@H](CN)C1: 0.0

## C3H9NO (±1 kJ/mol)

NCCCO: 48.2
CNCCO: 78.4
CNCOC: 108.4
CCOCN: 65.8
CN(C)CO: 85.4
CO[C@H](C)N: 62.6
CCNCO: 60.2
C[C@H](N)CO: 36.9
C[C@H](O)CN: 31.4
CC[C@H](N)O: 19.9
CC(C)(N)O: 0.0
COCCN: 95.3

## C14H17N7O2S (±1.4 kJ/mol)

O=C(N[C@H]1CC[C@H](/N=N/[C@@H]2Cc3cnoc3C2)NC1)c1ncsn1: 7.6
O=C(N[C@H]1CC[C@H](/N=N/[C@H]2Cc3cnoc3C2)NC1)c1ncsn1: 6.8
O=C(N[C@H]1CC[C@@H](/N=N/[C@H]2Cc3cnoc3C2)NC1)c1ncsn1: 0.0